Computed heats of reaction (isolated molecules, 298.15 K, machine-learned potential, ±0.04 eV)

reaction	reaction enthalpy (eV)
C=CCNC(=O)c1cccc([N+](=O)[O-])c1 + nitric acid, O[N+](=O)[O-] ⇌ C=CCNC(=O)c1cc([N+](=O)[O-])ccc1[N+](=O)[O-] + water, O	-0.979
C=CCNC(=O)c1cccc([N+](=O)[O-])c1 + hydrogen bromide, Br ⇌ O=C(NCCCBr)c1cccc([N+](=O)[O-])c1	-0.813
C=Cc1cccc(C(=O)NCBr)c1 + hydrogen chloride, Cl ⇌ C=Cc1cccc(C(=O)NCCl)c1 + hydrogen bromide, Br	0.100
C=Cc1cccc(C(=O)NCBr)c1 + water, O ⇌ O=C(NCBr)c1cccc(CCO)c1	-0.286
C=Cc1cccc(C(=O)NCC(=O)OC)c1 + hydrogen bromide, Br ⇌ COC(=O)CNC(=O)c1cccc(CCBr)c1	-0.653
C=Cc1cccc(C(=O)NCC(=O)OC)c1 + water, O ⇌ COC(=O)CNC(=O)c1cccc(CCO)c1	-0.276
C=Cc1cccc(C(=O)NCC(C)(C)C)c1 + water, O ⇌ CC(O)c1cccc(C(=O)NCC(C)(C)C)c1	-0.434
C=Cc1cccc(C(=O)NCC(C)(C)C)c1 + chlorine, ClCl ⇌ C=Cc1cccc(C(=O)NC(Cl)C(C)(C)C)c1 + hydrogen chloride, Cl	-1.339
C=Cc1cccc(C(=O)NCC(F)(F)F)c1 + methane, C ⇌ C=Cc1cccc(C)c1 + O=CNCC(F)(F)F	0.380
C=Cc1cccc(C(=O)NCC(F)(F)F)c1 + chlorine, ClCl ⇌ C=Cc1cc(C(=O)NCC(F)(F)F)ccc1Cl + hydrogen chloride, Cl	-1.231
C=Cc1cccc(C(=O)NCC)c1 + methane, C ⇌ ethylene, C=C + CCNC(=O)c1cccc(C)c1	0.295
C=Cc1cccc(C(=O)NCC)c1 + hydrogen, [H][H] ⇌ CCNC(=O)c1cccc(CC)c1	-1.230